Computed positions (nm), a relaxed molecule. Atoms in no particular order

16
C5H5F3O3
C 0.0335 0.1417 0.0602
C -0.0231 -0.0712 -0.0637
C -0.0430 -0.1091 -0.2093
O 0.1136 0.1549 0.2784
O 0.0307 -0.0423 0.2139
H 0.1256 0.1033 0.3592
F -0.1507 -0.0508 -0.2620
H 0.0669 -0.1238 -0.0307
O -0.1365 -0.1160 0.0055
H 0.0473 0.2488 0.0605
C 0.0573 0.0732 0.1883
F -0.0555 -0.2403 -0.2246
H -0.0167 0.1375 -0.1411
F 0.0633 -0.0694 -0.2810
C -0.0015 0.0780 -0.0519
H -0.1113 -0.1145 0.0986

SMILES: O=C(O)/C=C\[C@@H](O)C(F)(F)F